**Calculated conformers (isolated molecules, atoms numbered as in the SMILES, hydrogens last, ±0.1 kcal/mol)**

C=C(C)C/C=C\[C@@H]1CO1

| conformer | shape | relative energy (kcal/mol) |
| --- | --- | --- |
| 1 | C1-C2-C4-C5 110°; C2-C4-C5-C6 103°; C5-C6-C7-C8 -149° | 0.00 |
| 2 | C1-C2-C4-C5 -112°; C2-C4-C5-C6 -116°; C5-C6-C7-C8 -153° | 0.06 |
| 3 | C1-C2-C4-C5 12°; C2-C4-C5-C6 -112°; C5-C6-C7-C8 -151° | 0.38 |
| 4 | C1-C2-C4-C5 -112°; C2-C4-C5-C6 -113°; C5-C6-C7-C8 94° | 1.11 |
| 5 | C1-C2-C4-C5 -12°; C2-C4-C5-C6 112°; C5-C6-C7-C8 -55° | 1.43 |

C=C(C)C/C=C\CC(C)=O

| conformer | shape | relative energy (kcal/mol) |
| --- | --- | --- |
| 1 | C1-C2-C4-C5 -6°; C2-C4-C5-C6 114°; C5-C6-C7-C8 -108°; C6-C7-C8-C9 87° | 0.00 |
| 2 | C1-C2-C4-C5 111°; C2-C4-C5-C6 104°; C5-C6-C7-C8 -116°; C6-C7-C8-C9 -174° | 0.35 |
| 3 | C1-C2-C4-C5 110°; C2-C4-C5-C6 108°; C5-C6-C7-C8 107°; C6-C7-C8-C9 -81° | 0.38 |
| 4 | C1-C2-C4-C5 -122°; C2-C4-C5-C6 93°; C5-C6-C7-C8 -120°; C6-C7-C8-C9 81° | 0.53 |

C=C(C)C/C=C\CCl

| conformer | shape | relative energy (kcal/mol) |
| --- | --- | --- |
| 1 | C1-C2-C4-C5 110°; C2-C4-C5-C6 109°; C5-C6-C7-Cl8 -112° | 0.00 |
| 2 | C1-C2-C4-C5 9°; C2-C4-C5-C6 -104°; C5-C6-C7-Cl8 -105° | 0.36 |
| 3 | C1-C2-C4-C5 110°; C2-C4-C5-C6 109°; C5-C6-C7-Cl8 110° | 0.36 |
| 4 | C1-C2-C4-C5 129°; C2-C4-C5-C6 -65°; C5-C6-C7-Cl8 110° | 1.22 |
| 5 | C1-C2-C4-C5 123°; C2-C4-C5-C6 -82°; C5-C6-C7-Cl8 118° | 1.25 |

C=C(C)C/C=C/CF

| conformer | shape | relative energy (kcal/mol) |
| --- | --- | --- |
| 1 | C1-C2-C4-C5 -111°; C2-C4-C5-C6 -114°; C5-C6-C7-F8 121° | 0.00 |
| 2 | C1-C2-C4-C5 -11°; C2-C4-C5-C6 118°; C5-C6-C7-F8 121° | 0.18 |
| 3 | C1-C2-C4-C5 105°; C2-C4-C5-C6 -13°; C5-C6-C7-F8 121° | 0.55 |
| 4 | C1-C2-C4-C5 -115°; C2-C4-C5-C6 117°; C5-C6-C7-F8 -119° | 0.73 |

C=C(C)C/C=C\CF

| conformer | shape | relative energy (kcal/mol) |
| --- | --- | --- |
| 1 | C1-C2-C4-C5 111°; C2-C4-C5-C6 105°; C5-C6-C7-F8 124° | 0.00 |
| 2 | C1-C2-C4-C5 -9°; C2-C4-C5-C6 106°; C5-C6-C7-F8 122° | 0.09 |
| 3 | C1-C2-C4-C5 -121°; C2-C4-C5-C6 86°; C5-C6-C7-F8 129° | 0.51 |
| 4 | C1-C2-C4-C5 110°; C2-C4-C5-C6 109°; C5-C6-C7-F8 -15° | 1.22 |
| 5 | C1-C2-C4-C5 -7°; C2-C4-C5-C6 109°; C5-C6-C7-F8 -6° | 1.66 |

C=C(C)C/C=C/OC

| conformer | shape | relative energy (kcal/mol) |
| --- | --- | --- |
| 1 | C1-C2-C4-C5 112°; C2-C4-C5-C6 117°; C5-C6-O7-C8 0° | 0.00 |
| 2 | C1-C2-C4-C5 -11°; C2-C4-C5-C6 117°; C5-C6-O7-C8 0° | 0.22 |
| 3 | C1-C2-C4-C5 119°; C2-C4-C5-C6 -115°; C5-C6-O7-C8 -1° | 0.86 |
| 4 | C1-C2-C4-C5 107°; C2-C4-C5-C6 -18°; C5-C6-O7-C8 0° | 1.10 |
| 5 | C1-C2-C4-C5 112°; C2-C4-C5-C6 117°; C5-C6-O7-C8 166° | 2.34 |